## Bond strengths (computed, isolated molecules, 298.15 K, from a machine-learned potential, ±0.4 kcal/mol)

### CC(O)(O)C=O

bond: radicals formed; bond dissociation enthalpy (kcal/mol)
O-H: CC([O])(O)C=O + [H]; 104.0
C-H: [CH2]C(O)(O)C=O + [H]; 103.5
C-H: CC(O)(O)[C]=O + [H]; 91.8
C-C: C[C](O)O + [CH]=O; 80.1
C-O: C[C](O)C=O + [OH]; 79.4
C-C: [CH3] + O=C[C](O)O; 69.9

### CC(O)(O)CCO

O-H: CC([O])(O)CCO + [H]; 107.9
O-H: CC(O)(O)CC[O] + [H]; 105.4
C-H: [CH2]C(O)(O)CCO + [H]; 103.4
C-H: CC(O)(O)[CH]CO + [H]; 102.4
C-O: C[C](O)CCO + [OH]; 99.8
C-O: [CH2]CC(C)(O)O + [OH]; 95.9
C-H: CC(O)(O)C[CH]O + [H]; 92.6
C-C: C[C](O)O + [CH2]CO; 91.2
C-C: [CH2]C(C)(O)O + [CH2]O; 90.4
C-C: [CH3] + OCC[C](O)O; 88.2

### CC(O)(O)CF

C-F: [CH2]C(C)(O)O + [F]; 113.3
O-H: CC([O])(O)CF + [H]; 108.5
C-H: [CH2]C(O)(O)CF + [H]; 103.5
C-H: CC(O)(O)[CH]F + [H]; 101.8
C-O: C[C](O)CF + [OH]; 99.0
C-C: C[C](O)O + [CH2]F; 89.9
C-C: [CH3] + O[C](O)CF; 89.2